## Calculated vibrations (gas phase, harmonic)

### CN(/C=C\[N+](=O)[O-])CC(F)(F)F, C5H7F3N2O2

Frequencies (harmonic, cm-1): 35, 46, 54, 82, 133, 216, 248, 264, 283, 322, 357, 390, 459, 511, 539, 560, 657, 669, 706, 771, 832, 852, 869, 947, 962, 995, 1112, 1150, 1160, 1202, 1241, 1299, 1308, 1328, 1371, 1426, 1434, 1464, 1472, 1484, 1494, 1513, 1564, 1704, 3052, 3068, 3129, 3136, 3148, 3156, 3269
Zero-point energy: 356 kJ/mol
Entropy at 298.15 K (vibrations below 60 cm^-1 counted as 60): 451.7 J/(mol K)
Rotational constants (GHz): 2.138, 0.461, 0.454

### CC(=O)Nc1ccc2c(O)c[nH]c2c1, C10H10N2O2

Frequencies (harmonic, cm-1): 41, 49, 68, 132, 147, 203, 216, 226, 232, 308, 313, 359, 418, 446, 502, 517, 520, 595, 603, 614, 631, 652, 725, 726, 764, 783, 805, 841, 889, 951, 970, 972, 1027, 1058, 1088, 1095, 1154, 1188, 1220, 1265, 1277, 1286, 1329, 1383, 1397, 1409, 1476, 1480, 1496, 1499, 1548, 1568, 1622, 1644, 1679, 1750, 3055, 3137, 3150, 3168, 3206, 3246, 3262, 3649, 3701, 3855
Zero-point energy: 494 kJ/mol
Entropy at 298.15 K (vibrations below 60 cm^-1 counted as 60): 468.8 J/(mol K)
Rotational constants (GHz): 2.059, 0.352, 0.301

### CC(C)(C)c1ccc2nc(C#N)[nH]c2c1, C12H13N3

Frequencies (harmonic, cm-1): 44, 73, 112, 120, 204, 221, 251, 266, 267, 274, 331, 338, 358, 391, 407, 450, 459, 469, 483, 490, 557, 590, 656, 664, 704, 719, 779, 839, 840, 864, 872, 946, 954, 958, 962, 980, 1011, 1048, 1054, 1109, 1153, 1197, 1243, 1246, 1260, 1284, 1312, 1339, 1371, 1402, 1402, 1430, 1432, 1473, 1488, 1491, 1496, 1510, 1514, 1520, 1529, 1557, 1621, 1675, 2291, 3029, 3031, 3034, 3105, 3106, 3108, 3113, 3118, 3120, 3190, 3213, 3214, 3668
Zero-point energy: 601 kJ/mol
Entropy at 298.15 K (vibrations below 60 cm^-1 counted as 60): 473.0 J/(mol K)
Rotational constants (GHz): 1.845, 0.295, 0.269

### CC(=O)OCC(=N)[SiH3], C4H9NO2Si

Frequencies (harmonic, cm-1): 50, 54, 70, 88, 150, 195, 291, 332, 358, 378, 501, 592, 609, 635, 669, 710, 839, 908, 933, 956, 965, 1001, 1048, 1068, 1073, 1105, 1262, 1291, 1347, 1376, 1411, 1471, 1480, 1488, 1635, 1810, 2254, 2262, 2265, 3065, 3085, 3141, 3151, 3183, 3440
Zero-point energy: 335 kJ/mol
Entropy at 298.15 K (vibrations below 60 cm^-1 counted as 60): 417.9 J/(mol K)
Rotational constants (GHz): 2.648, 1.177, 0.996